Electron affinities of radicals (calculated, isolated molecules, 298.15 K, machine-learned potential, ±2 kJ/mol)

radical	anion	electron affinity (kJ/mol)
[NH]CC1CC(O)OC1=O	[NH-]CC1CC(O)OC1=O	124.9
N#C[CH]CC1CCC1	N#C[CH-]CC1CCC1	135.6
CSCC(=O)N[CH]C=O	CSCC(=O)N[CH-]C=O	187.7
NC[C]1CC(O)OC1=O	NC[C-]1CC(O)OC1=O	192.4
CS[CH]C(=O)NCC=O	CS[CH-]C(=O)NCC=O	193.6
CC=NC(=O)[CH]C1CO1	CC=NC(=O)[CH-]C1CO1	215.8
COP(OC)OC[S]	COP(OC)OC[S-]	239.5
CSc1cnccc1[S]	CSc1cnccc1[S-]	295.3
[O]Cn1ccc(=O)cc1	O=c1ccn(C[O-])cc1	317.6
CSCC(=O)[N]CC=O	CSCC(=O)[N-]CC=O	320.1